Conformers of C#CC1=C[C@H](CN)C1 (computed, isolated molecules, atoms numbered as in the SMILES, hydrogens last, from a machine-learned potential, ±0.1 kcal/mol):

conformer: shape | relative energy (kcal/mol)
1: C4-C5-C6-N7 -171°; C5-C6-N7-H14 -60° | 0.00
2: C4-C5-C6-N7 -170°; C5-C6-N7-H14 176° | 0.17
3: C4-C5-C6-N7 -52°; C5-C6-N7-H14 63° | 0.20
4: C4-C5-C6-N7 -49°; C5-C6-N7-H14 55° | 0.28
5: C4-C5-C6-N7 -41°; C5-C6-N7-H14 -60° | 1.49